## Molecules in contact, calculated (isolated molecules, best geometry found, against the relaxed molecules far apart, ±0.004 eV)

pair                                               interaction energy (eV)
ethylene, C=C with c1cnc[nH]1                      -0.136
hydrogen sulfide, S with indole, c1ccc2[nH]ccc2c1  -0.194
CC=C=CF with hydrogen bromide, Br                  -0.159
FC1=NNCC1 with pyrrole, c1cc[nH]c1                 -0.365
C/C(O)=N/O with uracil, O=c1cc[nH]c(=O)[nH]1       -0.664
hydroxide, [OH-] with isobutane, CC(C)C            -0.570